Computed positions (Å), displacements from the relaxed shape (Å), forces (kcal/mol/Å, ±0.2) and work on the way back, half of force times distance (kcal/mol), distorted molecules. Atoms in the order of the SMILES, hydrogens last

N#CC1=C[C@@H]2CC[C@H]1C2

atom x y z dx dy dz Fx Fy Fz work
N1 1.085 -1.031 -3.576 0.008 0.024 -0.023 -8.8 -1.5 30.1 0.4
C2 0.753 -0.946 -2.454 0.002 -0.016 -0.006 6.6 12.4 -16.8 0.0
C3 0.373 -0.701 -1.091 -0.015 0.046 -0.006 -21.0 -42.8 15.9 0.9
C4 -0.693 -1.301 -0.431 -0.023 -0.023 0.016 48.4 25.6 -39.6 1.2
C5 -0.701 -0.669 0.895 0.025 -0.029 -0.023 -35.6 18.2 52.9 1.3
C6 -1.148 0.815 0.716 0.020 -0.018 0.042 -22.4 1.7 -56.1 1.4
C7 0.072 1.451 -0.075 0.021 0.005 -0.013 -19.9 -14.7 21.1 0.4
C8 1.053 0.241 -0.101 0.013 -0.011 0.046 -8.6 23.6 -28.9 0.9
C9 0.756 -0.395 1.239 -0.016 0.044 0.042 13.0 -67.6 -35.6 2.3
H10 -1.423 -1.962 -0.874 -0.011 -0.024 -0.001 0.3 1.6 3.5 0.0
H11 -1.326 -1.181 1.642 -0.017 -0.012 -0.024 9.4 3.1 -3.8 0.1
H12 -2.102 0.856 0.112 -0.017 -0.033 0.020 21.7 2.8 15.3 0.1
H13 -1.315 1.324 1.641 0.028 -0.006 0.014 -0.8 2.6 15.4 -0.1
H14 0.464 2.260 0.500 -0.029 0.004 -0.016 10.8 11.8 11.6 0.2
H15 -0.194 1.869 -1.030 0.005 0.036 0.018 -1.5 -5.2 -10.6 0.2
H16 2.059 0.519 -0.367 -0.006 0.001 0.019 7.8 -1.8 1.8 0.0
H17 0.985 0.166 2.099 0.025 -0.047 0.049 -2.4 23.1 21.6 0.0
H18 1.267 -1.368 1.313 -0.047 0.008 0.006 3.2 7.1 2.1 0.0

Sum of the work: 9.4 kcal/mol. Energy above the relaxed shape: 9.4 kcal/mol

C=C[C@@H](OC/C=C\[N+](=O)[O-])c1ccc(F)cc1

atom x y z dx dy dz Fx Fy Fz work
C1 1.270 2.607 2.123 0.032 0.076 -0.068 -41.2 -87.1 106.9 7.6
C2 1.362 2.283 0.890 0.000 0.000 0.000 12.7 4.3 -74.4 0.0
C3 1.062 0.966 0.236 0.000 0.000 0.000 -0.6 -0.3 3.8 0.0
O4 0.655 0.047 1.233 0.000 0.000 0.000 -0.1 -0.6 -0.1 0.0
C5 0.581 -1.277 0.740 0.000 0.000 0.000 -0.3 0.4 0.9 0.0
C6 0.123 -2.125 1.879 0.000 0.000 0.000 0.2 0.5 -0.5 0.0
C7 -0.055 -3.442 1.924 0.000 0.000 0.000 -0.4 -0.7 0.7 0.0
N8 0.191 -4.309 0.792 0.000 0.000 0.000 0.3 0.6 -0.7 0.0
O9 0.003 -5.505 0.970 0.000 0.000 0.000 -0.1 -0.5 0.2 0.0
O10 0.567 -3.805 -0.261 0.000 0.000 0.000 -0.1 -0.1 0.1 0.0
C11 0.007 1.124 -0.840 0.000 0.000 0.000 0.0 0.5 -0.1 0.0
C12 -1.275 1.546 -0.488 0.000 0.000 0.000 0.4 0.2 -0.1 0.0
C13 -2.262 1.689 -1.452 0.000 0.000 0.000 -0.6 0.2 0.2 0.0
C14 -1.944 1.412 -2.771 0.000 0.000 0.000 0.0 -0.1 -0.1 0.0
F15 -2.896 1.554 -3.707 0.000 0.000 0.000 0.2 0.0 0.1 0.0
C16 -0.685 0.994 -3.156 0.000 0.000 0.000 0.3 -0.2 -0.4 0.0
C17 0.290 0.848 -2.173 0.000 0.000 0.000 -0.1 0.1 0.5 0.0
H18 0.914 1.762 2.876 0.000 0.000 0.000 17.5 42.5 -35.9 0.0
H19 1.463 3.509 2.589 0.000 0.000 0.000 11.1 42.0 7.2 0.0
H20 1.686 3.060 0.209 0.000 0.000 0.000 0.7 -2.2 -8.7 0.0
H21 1.980 0.594 -0.242 0.000 0.000 0.000 -0.2 0.7 0.6 0.0
H22 1.557 -1.609 0.374 0.000 0.000 0.000 0.2 -0.1 -0.2 0.0
H23 -0.117 -1.350 -0.098 0.000 0.000 0.000 -0.1 -0.1 -0.2 0.0
H24 -0.095 -1.582 2.790 0.000 0.000 0.000 0.0 0.1 0.1 0.0
H25 -0.393 -3.989 2.788 0.000 0.000 0.000 0.2 0.1 -0.3 0.0
H26 -1.494 1.764 0.548 0.000 0.000 0.000 -0.2 0.0 0.3 0.0
H27 -3.261 2.015 -1.201 0.000 0.000 0.000 0.1 -0.1 0.0 0.0
H28 -0.483 0.784 -4.195 0.000 0.000 0.000 -0.1 0.0 0.1 0.0
H29 1.280 0.511 -2.451 0.000 0.000 0.000 0.0 0.0 -0.2 0.0

Sum of the work: 7.6 kcal/mol. Energy above the relaxed shape: 8.1 kcal/mol